# Conformers of N[C@H](CCO)CC(F)F, calculated (isolated molecules, atoms numbered as in the SMILES, hydrogens last, ±0.4 kJ/mol)

conformer	shape	relative energy (kJ/mol)
1	H10-N1-C2-C3 178°; N1-C2-C3-C4 -65°; C2-C3-C4-O5 64°; C3-C4-O5-H17 -41°; N1-C2-C6-C7 178°; hydrogen bond O5-H···N1 1.99 Å	0.00
2	H10-N1-C2-C3 72°; N1-C2-C3-C4 64°; C2-C3-C4-O5 -69°; C3-C4-O5-H17 43°; N1-C2-C6-C7 73°; hydrogen bond O5-H···N1 1.99 Å	4.28
3	H10-N1-C2-C3 178°; N1-C2-C3-C4 -64°; C2-C3-C4-O5 -80°; C3-C4-O5-H17 178°; N1-C2-C6-C7 179°	6.79
4	H10-N1-C2-C3 52°; N1-C2-C3-C4 172°; C2-C3-C4-O5 -174°; C3-C4-O5-H17 -178°; N1-C2-C6-C7 -62°	8.82
5	H10-N1-C2-C3 179°; N1-C2-C3-C4 -63°; C2-C3-C4-O5 -78°; C3-C4-O5-H17 178°; N1-C2-C6-C7 -78°	10.03